Calculated conformers (isolated molecules, atoms numbered as in the SMILES, hydrogens last, ±0.1 kcal/mol)

CSC[C@](CNN)(CS(C)(=O)=O)c1nc2c(Cl)nnnc2o1

conformer,shape,energy above the lowest (kcal/mol)
1,C1-S2-C3-C4 146°; S2-C3-C4-C5 54°; C3-C4-C5-N6 48°; C4-C5-N6-N7 60°; C5-N6-N7-H31 141°,0.00
2,C1-S2-C3-C4 -136°; S2-C3-C4-C5 -176°; C3-C4-C5-N6 179°; C4-C5-N6-N7 -162°; C5-N6-N7-H31 -37°; hydrogen bond N6-H···O11 2.28 Å,1.08
3,C1-S2-C3-C4 -128°; S2-C3-C4-C5 -62°; C3-C4-C5-N6 -172°; C4-C5-N6-N7 172°; C5-N6-N7-H31 -157°; hydrogen bond N6-H···N14 2.21 Å,1.67
4,C1-S2-C3-C4 -81°; S2-C3-C4-C5 -54°; C3-C4-C5-N6 -55°; C4-C5-N6-N7 -101°; C5-N6-N7-H31 161°,2.06
5,C1-S2-C3-C4 -173°; S2-C3-C4-C5 61°; C3-C4-C5-N6 48°; C4-C5-N6-N7 -165°; C5-N6-N7-H31 -91°,4.60

C/N=C(/Cc1ccc(N)cc1)C(=O)OC

conformer,shape,energy above the lowest (kcal/mol)
1,N2-C3-C4-C5 -123°; C3-C4-C5-C6 -99°; C7-C8-N9-H23 -27°; N2-C3-C12-O13 -120°; C3-C12-O14-C15 176°,0.00
2,N2-C3-C4-C5 -119°; C3-C4-C5-C6 -113°; C7-C8-N9-H23 -27°; N2-C3-C12-O13 40°; C3-C12-O14-C15 -177°,0.03
3,N2-C3-C4-C5 -119°; C3-C4-C5-C6 -109°; C7-C8-N9-H23 -156°; N2-C3-C12-O13 40°; C3-C12-O14-C15 -176°,0.05
4,N2-C3-C4-C5 -124°; C3-C4-C5-C6 -97°; C7-C8-N9-H23 27°; N2-C3-C12-O13 -117°; C3-C12-O14-C15 176°,0.12

CO/C(CC=O)=N/COC(C)=O

conformer,shape,energy above the lowest (kcal/mol)
1,C1-O2-C3-C4 -179°; O2-C3-C4-C5 107°; C3-C4-C5-O6 11°; C3-N7-C8-O9 -124°; N7-C8-O9-C10 80°,0.00
2,C1-O2-C3-C4 -177°; O2-C3-C4-C5 84°; C3-C4-C5-O6 143°; C3-N7-C8-O9 61°; N7-C8-O9-C10 -174°,1.45
3,C1-O2-C3-C4 -177°; O2-C3-C4-C5 96°; C3-C4-C5-O6 145°; C3-N7-C8-O9 133°; N7-C8-O9-C10 -74°,1.54
4,C1-O2-C3-C4 -176°; O2-C3-C4-C5 94°; C3-C4-C5-O6 5°; C3-N7-C8-O9 177°; N7-C8-O9-C10 177°,3.38
5,C1-O2-C3-C4 176°; O2-C3-C4-C5 -83°; C3-C4-C5-O6 6°; C3-N7-C8-O9 -62°; N7-C8-O9-C10 -174°,3.40

CC(=O)[C@H]1[C@@H](Cl)CO[C@]2(NC(=O)Nc3ccncc3)CC[C@H]12

conformer,shape,energy above the lowest (kcal/mol)
1,C1-C2-C4-C5 103°; O8-C9-N10-C11 -67°; C9-N10-C11-O12 -169°; N10-C11-N13-C14 -173°; C11-N13-C14-C15 -169°; hydrogen bond N10-H···O3 2.18 Å; hydrogen bond N13-H···O8 2.12 Å,0.00
2,C1-C2-C4-C5 106°; O8-C9-N10-C11 -72°; C9-N10-C11-O12 -13°; N10-C11-N13-C14 178°; C11-N13-C14-C15 0°; C2 on C4 axial; Cl6 on C5 equatorial; N10 on C9 axial; C20 on C9 axial; C21 on C22 axial; hydrogen bond N10-H···O3 2.07 Å,0.70
3,C1-C2-C4-C5 48°; O8-C9-N10-C11 -74°; C9-N10-C11-O12 -157°; N10-C11-N13-C14 -177°; C11-N13-C14-C15 -176°; hydrogen bond N13-H···O8 2.08 Å,3.24
4,C1-C2-C4-C5 97°; O8-C9-N10-C11 -78°; C9-N10-C11-O12 -7°; N10-C11-N13-C14 -8°; C11-N13-C14-C15 -31°; hydrogen bond N10-H···O3 2.11 Å,3.32